## Calculated conformers (gas phase, atoms numbered as in the SMILES, hydrogens last, ±0.4 kJ/mol)

### FC[C@@H](OC(F)(F)F)c1ccccc1

conformer: shape | relative energy (kJ/mol)
1: F1-C2-C3-O4 67°; C2-C3-O4-C5 -148°; C3-O4-C5-F6 -177°; C2-C3-C9-C10 -78° | 0.0
2: F1-C2-C3-O4 179°; C2-C3-O4-C5 -140°; C3-O4-C5-F6 -176°; C2-C3-C9-C10 103° | 4.1
3: F1-C2-C3-O4 -65°; C2-C3-O4-C5 -143°; C3-O4-C5-F6 -176°; C2-C3-C9-C10 97° | 5.1
4: F1-C2-C3-O4 -63°; C2-C3-O4-C5 -111°; C3-O4-C5-F6 -60°; C2-C3-C9-C10 96° | 6.3

### C#C[C@@H]1CC[C@@H](F)[C@@H](N)C1

1: C6-C8-N9-H19 -62°; C2 on C3 axial; F7 on C6 axial; N9 on C8 equatorial | 0.0
2: C6-C8-N9-H19 -57°; C2 on C3 equatorial; F7 on C6 equatorial; N9 on C8 axial | 0.5
3: C6-C8-N9-H19 -57°; C2 on C3 equatorial; F7 on C6 equatorial; N9 on C8 axial | 5.7
4: C6-C8-N9-H19 -176°; C2 on C3 axial; F7 on C6 axial; N9 on C8 equatorial | 9.5
5: C6-C8-N9-H19 -168°; C2 on C3 equatorial; F7 on C6 equatorial; N9 on C8 axial | 17.7

### C#C[C@@H]1CC[C@@H](F)[C@H](N)C1

1: C6-C8-N9-H19 177°; C2 on C3 equatorial; F7 on C6 equatorial; N9 on C8 equatorial | 0.0
2: C6-C8-N9-H19 159°; C2 on C3 axial; F7 on C6 axial; N9 on C8 axial | 8.0
3: C6-C8-N9-H19 -67°; C2 on C3 equatorial; F7 on C6 equatorial; N9 on C8 equatorial | 12.4
4: C6-C8-N9-H19 73° | 24.6

### C#C[C@@H]1CC[C@H](F)[C@@H](N)C1

1: C6-C8-N9-H19 -59°; C2 on C3 axial; F7 on C6 equatorial; N9 on C8 equatorial | 0.0
2: C6-C8-N9-H19 176°; C2 on C3 equatorial; F7 on C6 axial; N9 on C8 axial | 5.3
3: C6-C8-N9-H19 76°; C2 on C3 equatorial; F7 on C6 axial; N9 on C8 axial | 9.1
4: C6-C8-N9-H19 -60°; C2 on C3 equatorial; F7 on C6 axial; N9 on C8 axial | 10.3
5: C6-C8-N9-H19 -174°; C2 on C3 axial; F7 on C6 equatorial; N9 on C8 equatorial | 13.0

### C#C[C@@H]1CC[C@H](F)[C@H](N)C1

1: C6-C8-N9-H19 -178°; C2 on C3 equatorial; F7 on C6 axial; N9 on C8 equatorial | 0.0
2: C6-C8-N9-H19 60°; C2 on C3 equatorial; F7 on C6 axial; N9 on C8 equatorial | 1.1
3: C6-C8-N9-H19 59°; C2 on C3 equatorial; F7 on C6 axial; N9 on C8 equatorial | 10.7
4: C6-C8-N9-H19 -59° | 28.2
5: C6-C8-N9-H19 61° | 28.6

### CCN(C)Nc1nnns1

1: C1-C2-N3-C4 171°; C2-N3-N5-C6 142°; N3-N5-C6-N7 162° | 0.0
2: C1-C2-N3-C4 174°; C2-N3-N5-C6 103°; N3-N5-C6-N7 -164° | 1.2
3: C1-C2-N3-C4 68°; C2-N3-N5-C6 90°; N3-N5-C6-N7 -162° | 3.3
4: C1-C2-N3-C4 65°; C2-N3-N5-C6 144°; N3-N5-C6-N7 161° | 3.9